Enthalpies of isomers (computed, gas phase, 298.15 K):

C4H9NO3 (±0.008 eV)

{"isomer": "OCC/C(CO)=N\\O", "enthalpy_above_the_lowest_of_these_ev": 0.023}
{"isomer": "OCC/C(CO)=N/O", "enthalpy_above_the_lowest_of_these_ev": 0.000}

C8H8F3NO2 (±0.01 eV)

{"isomer": "NC(=O)/C=C/C=C\\C=C\\OC(F)(F)F", "enthalpy_above_the_lowest_of_these_ev": 0.059}
{"isomer": "NC(=O)/C=C/C=C\\C=C/OC(F)(F)F", "enthalpy_above_the_lowest_of_these_ev": 0.041}
{"isomer": "NC(=O)/C=C/C=C/C=C/OC(F)(F)F", "enthalpy_above_the_lowest_of_these_ev": 0.000}

C20H35NO3 (±0.015 eV)

{"isomer": "C1CC[C@@H]2[C@@H](C1)COC[C@H]2CO[C@H]1CCOC[C@H]2CCNC[C@H]2C1", "enthalpy_above_the_lowest_of_these_ev": 0.550}
{"isomer": "C1CC[C@@H]2[C@@H](C1)COC[C@H]2CO[C@@H]1CCOC[C@@H]2CCNC[C@@H]2C1", "enthalpy_above_the_lowest_of_these_ev": 0.241}
{"isomer": "C1CC[C@@H]2[C@@H](C1)COC[C@H]2CO[C@H]1CCOC[C@@H]2CCNC[C@H]2C1", "enthalpy_above_the_lowest_of_these_ev": 0.142}
{"isomer": "C1CC[C@@H]2[C@@H](C1)COC[C@H]2CO[C@H]1CCOC[C@H]2CCNC[C@@H]2C1", "enthalpy_above_the_lowest_of_these_ev": 0.000}

C12H20FNO2S (±0.03 eV)

{"isomer": "CCO[C@@H]1C[C@H]2CS[C@@H](NC(C)=O)C[C@]2(F)C1", "enthalpy_above_the_lowest_of_these_ev": 0.159}
{"isomer": "NS(=O)(=O)[C@@]12CCC[C@@H]1[C@@H]1[C@@H](CCC[C@H]1F)C2", "enthalpy_above_the_lowest_of_these_ev": 0.000}

C15H24ClN3O4S (±0.015 eV)

{"isomer": "CN(C)[C@]1(Cl)C[C@@H](C(=O)O[C@@H](O[C@@]23CCC[C@H]2SCN3)C(N)=O)C1", "enthalpy_above_the_lowest_of_these_ev": 0.488}
{"isomer": "CN(C)[C@]1(Cl)C[C@@H](C(=O)O[C@@H](O[C@]23CCC[C@@H]2SCN3)C(N)=O)C1", "enthalpy_above_the_lowest_of_these_ev": 0.485}
{"isomer": "CN(C)[C@]1(Cl)C[C@@H](C(=O)O[C@@H](O[C@@]23CCC[C@@H]2SCN3)C(N)=O)C1", "enthalpy_above_the_lowest_of_these_ev": 0.008}
{"isomer": "CN(C)[C@]1(Cl)C[C@H](C(=O)O[C@@H](O[C@@]23CCC[C@@H]2SCN3)C(N)=O)C1", "enthalpy_above_the_lowest_of_these_ev": 0.000}

C20H33N3Si (±0.015 eV)

{"isomer": "C[Si](C)(C/C=C/[C@@H]1CNC[C@@H]2CCCCCC[C@@H]21)c1ccnnc1", "enthalpy_above_the_lowest_of_these_ev": 0.043}
{"isomer": "C[Si](C)(C/C=C/[C@@H]1CNC[C@@H]2CCCCCC[C@H]21)c1ccnnc1", "enthalpy_above_the_lowest_of_these_ev": 0.012}
{"isomer": "C[Si](C)(C/C=C/[C@@H]1CNC[C@H]2CCCCCC[C@H]21)c1ccnnc1", "enthalpy_above_the_lowest_of_these_ev": 0.006}
{"isomer": "C[Si](C)(C/C=C/[C@@H]1CNC[C@H]2CCCCCC[C@@H]21)c1ccnnc1", "enthalpy_above_the_lowest_of_these_ev": 0.000}